Calculated conformers (gas phase, atoms numbered as in the SMILES, hydrogens last, from a machine-learned potential, ±0.1 kcal/mol):

Clc1ccc2ccc(C3CC3)nc2c1

conformer	shape	relative energy (kcal/mol)
1	C7-C8-C9-C10 -146°	0.00
2	C7-C8-C9-C10 35°	1.51

CN(C)[C@H]1COC(=O)[C@@H]1CCO

conformer	shape	relative energy (kcal/mol)
1	C1-N2-C4-C5 70°; C7-C9-C10-C11 171°; C9-C10-C11-O12 71°; C10-C11-O12-H27 -61°; hydrogen bond O12-H···N2 1.88 Å	0.00
2	C1-N2-C4-C5 -53°; C7-C9-C10-C11 50°; C9-C10-C11-O12 47°; C10-C11-O12-H27 -82°; hydrogen bond O12-H···O8 2.13 Å	1.58
3	C1-N2-C4-C5 -174°; C7-C9-C10-C11 83°; C9-C10-C11-O12 65°; C10-C11-O12-H27 -168°	1.97
4	C1-N2-C4-C5 -77°; C7-C9-C10-C11 -74°; C9-C10-C11-O12 47°; C10-C11-O12-H27 49°	2.17
5	C1-N2-C4-C5 -57°; C7-C9-C10-C11 -74°; C9-C10-C11-O12 48°; C10-C11-O12-H27 48°	2.49

O=C(O)CS(=O)(=O)NCF

conformer	shape	relative energy (kcal/mol)
1	O1-C2-O3-H11 -1°; O1-C2-C4-S5 -31°; C2-C4-S5-O6 -54°; C4-S5-N8-C9 77°; S5-N8-C9-F10 -72°; hydrogen bond N8-H···O1 2.25 Å	0.00
2	O1-C2-O3-H11 2°; O1-C2-C4-S5 -128°; C2-C4-S5-O6 40°; C4-S5-N8-C9 -76°; S5-N8-C9-F10 74°	1.57
3	O1-C2-O3-H11 176°; O1-C2-C4-S5 -141°; C2-C4-S5-O6 75°; C4-S5-N8-C9 72°; S5-N8-C9-F10 -78°; hydrogen bond O3-H···O7 1.89 Å	4.14
4	O1-C2-O3-H11 4°; O1-C2-C4-S5 -119°; C2-C4-S5-O6 -69°; C4-S5-N8-C9 -91°; S5-N8-C9-F10 94°	4.36
5	O1-C2-O3-H11 0°; O1-C2-C4-S5 4°; C2-C4-S5-O6 179°; C4-S5-N8-C9 73°; S5-N8-C9-F10 -96°	4.46

16
O=C(O)CS(=O)(=O)NCF conformer 1, 0.00 kcal/mol
O 1.927 0.604 0.463
C 1.776 -0.476 -0.046
O 2.791 -1.249 -0.449
C 0.449 -1.125 -0.347
S -0.813 -0.668 0.825
O -0.303 -0.955 2.119
O -2.032 -1.226 0.345
N -0.958 0.958 0.713
C -1.655 1.521 -0.389
F -0.925 1.415 -1.575
H 3.605 -0.764 -0.257
H 0.111 -0.818 -1.336
H 0.527 -2.209 -0.310
H -0.100 1.422 0.986
H -1.811 2.579 -0.207
H -2.590 0.992 -0.535

16
O=C(O)CS(=O)(=O)NCF conformer 2, 1.57 kcal/mol
O 1.648 0.067 -2.788
C 0.990 0.246 -1.803
O 0.005 1.166 -1.728
C 1.179 -0.493 -0.505
S -0.323 -1.233 0.117
O -1.024 -1.761 -1.001
O 0.056 -2.030 1.233
N -1.236 -0.009 0.710
C -0.907 0.582 1.957
F 0.218 1.403 1.863
H -0.049 1.579 -2.600
H 1.555 0.175 0.268
H 1.872 -1.315 -0.665
H -1.571 0.610 -0.015
H -0.682 -0.197 2.677
H -1.731 1.209 2.282

16
O=C(O)CS(=O)(=O)NCF conformer 3, 4.14 kcal/mol
O -2.276 2.638 0.018
C -1.920 1.519 -0.206
O -2.719 0.617 -0.778
C -0.537 1.038 0.236
S 0.275 -0.028 -0.929
O 0.747 0.755 -2.016
O -0.604 -1.145 -1.124
N 1.596 -0.615 -0.175
C 1.501 -1.585 0.857
F 1.121 -1.013 2.066
H -2.241 -0.213 -0.936
H 0.094 1.906 0.404
H -0.639 0.470 1.161
H 2.381 0.018 -0.172
H 2.473 -2.042 1.007
H 0.749 -2.320 0.588

16
O=C(O)CS(=O)(=O)NCF conformer 4, 4.36 kcal/mol
O -0.364 -0.175 2.536
C -0.823 -0.455 1.463
O -1.920 0.108 0.942
C -0.232 -1.505 0.557
S 0.313 -0.924 -1.044
O -0.830 -0.557 -1.806
O 1.249 -1.898 -1.491
N 1.163 0.442 -0.780
C 0.596 1.740 -0.781
F 0.230 2.146 0.496
H -2.196 0.797 1.561
H 0.630 -1.943 1.047
H -0.969 -2.275 0.328
H 2.118 0.310 -0.490
H 1.331 2.455 -1.138
H -0.296 1.735 -1.399

C1CC[C@H]2NC[C@H]2C1

conformer	shape	relative energy (kcal/mol)
1	differs in other angles	0.00
2	differs in other angles	1.44
3	differs in other angles	2.31
4	differs in other angles	2.82
5	differs in other angles	3.55

C1CC[C@H]2NC[C@@H]2C1

conformer	shape	relative energy (kcal/mol)
1	N5 on C4 equatorial; C6 on C7 equatorial	0.00
2	N5 on C4 equatorial; C6 on C7 equatorial	2.74
3	differs in other angles	4.10
4	differs in other angles	6.88

C=CCCC(=O)OCCCl

conformer	shape	relative energy (kcal/mol)
1	C1-C2-C3-C4 113°; C2-C3-C4-C5 -63°; C3-C4-C5-O6 -62°; C4-C5-O7-C8 -177°; C5-O7-C8-C9 80°	0.00
2	C1-C2-C3-C4 4°; C2-C3-C4-C5 68°; C3-C4-C5-O6 42°; C4-C5-O7-C8 -180°; C5-O7-C8-C9 -82°	0.19
3	C1-C2-C3-C4 115°; C2-C3-C4-C5 67°; C3-C4-C5-O6 13°; C4-C5-O7-C8 -179°; C5-O7-C8-C9 81°	0.23
4	C1-C2-C3-C4 111°; C2-C3-C4-C5 -68°; C3-C4-C5-O6 -44°; C4-C5-O7-C8 179°; C5-O7-C8-C9 -78°	0.36
5	C1-C2-C3-C4 -118°; C2-C3-C4-C5 -178°; C3-C4-C5-O6 2°; C4-C5-O7-C8 -179°; C5-O7-C8-C9 -81°	0.42